Geometry and vibrations (calculated, gas phase, Å, at the energy minimum):

Nc1ccc(NC(=O)Nc2ccc(N)cc2)cc1, C13H14N4O:

32
Nc1ccc(NC(=O)Nc2ccc(N)cc2)cc1
N 3.498 3.864 -1.436
C 2.743 2.727 -1.722
C 1.639 2.800 -2.574
C 0.842 1.687 -2.796
C 1.142 0.466 -2.196
N 0.347 -0.682 -2.436
C -0.529 -1.271 -1.536
O -1.280 -2.160 -1.892
N -0.445 -0.777 -0.265
C -1.181 -1.193 0.861
C -1.909 -2.381 0.915
C -2.580 -2.725 2.082
C -2.546 -1.912 3.212
N -3.176 -2.305 4.403
C -1.812 -0.728 3.151
C -1.143 -0.375 1.989
C 2.257 0.385 -1.361
C 3.037 1.505 -1.112
H 4.440 3.673 -1.137
H 3.477 4.570 -2.152
H 1.393 3.741 -3.050
H -0.024 1.762 -3.440
H 0.105 -0.903 -3.386
H 0.149 0.023 -0.129
H -1.954 -3.019 0.048
H -3.139 -3.652 2.110
H -3.449 -1.531 4.986
H -3.956 -2.925 4.257
H -1.762 -0.080 4.015
H -0.585 0.553 1.958
H 2.510 -0.566 -0.913
H 3.892 1.429 -0.453

Vibrational wavenumbers, cm⁻¹: 18, 24, 38, 58, 70, 125, 155, 178, 240, 280, 288, 312, 345, 363, 365, 412, 416, 417, 423, 431, 464, 504, 521, 527, 591, 627, 641, 653, 659, 676, 726, 737, 758, 814, 821, 826, 832, 845, 852, 872, 904, 937, 958, 973, 974, 1024, 1032, 1036, 1088, 1100, 1142, 1148, 1191, 1198, 1256, 1268, 1298, 1301, 1310, 1320, 1346, 1352, 1357, 1431, 1465, 1482, 1558, 1561, 1583, 1632, 1648, 1658, 1659, 1676, 1680, 1761, 3162, 3173, 3176, 3176, 3182, 3194, 3197, 3249, 3557, 3570, 3619, 3632, 3656, 3673
Zero-point energy: 162.2 kcal/mol
Entropy at 298.15 K (vibrations below 60 cm^-1 counted as 60): 538.0 J/(mol K)
Rotational constants (GHz): 0.873, 0.186, 0.161

C[C@H](CN(C)C)OC(=O)CCC#N, C9H16N2O2:

29
C[C@H](CN(C)C)OC(=O)CCC#N
C -0.124 0.416 -3.095
C 0.088 0.552 -1.605
C 1.491 0.150 -1.189
N 1.698 0.216 0.246
C 2.868 -0.557 0.625
C 1.841 1.589 0.702
O -0.825 -0.359 -0.958
C -1.402 0.059 0.175
O -1.393 1.192 0.585
C -2.088 -1.089 0.866
C -2.918 -0.600 2.046
C -3.543 -1.720 2.749
N -4.024 -2.623 3.288
H 0.066 -0.608 -3.414
H 0.554 1.078 -3.630
H -1.145 0.679 -3.359
H -0.150 1.560 -1.272
H 1.643 -0.883 -1.508
H 2.216 0.776 -1.737
H 2.733 -1.597 0.333
H 3.791 -0.181 0.156
H 2.995 -0.515 1.705
H 0.941 2.156 0.483
H 2.705 2.088 0.236
H 1.982 1.595 1.781
H -1.312 -1.781 1.197
H -2.699 -1.627 0.142
H -2.291 -0.049 2.744
H -3.696 0.083 1.710

Vibrational wavenumbers, cm⁻¹: 26, 45, 69, 80, 92, 102, 134, 174, 202, 227, 250, 263, 275, 289, 345, 367, 407, 415, 445, 489, 523, 535, 586, 721, 787, 857, 865, 929, 943, 963, 979, 1045, 1071, 1078, 1081, 1102, 1122, 1140, 1172, 1192, 1197, 1223, 1252, 1312, 1315, 1318, 1326, 1358, 1380, 1419, 1426, 1430, 1447, 1469, 1470, 1482, 1488, 1496, 1497, 1504, 1509, 1514, 1517, 1791, 2299, 2928, 2942, 2947, 3048, 3067, 3070, 3078, 3084, 3092, 3110, 3114, 3126, 3131, 3135, 3138, 3144
Zero-point energy: 155.8 kcal/mol
Entropy at 298.15 K (vibrations below 60 cm^-1 counted as 60): 513.9 J/(mol K)
Rotational constants (GHz): 1.188, 0.390, 0.340

O=Cc1cscc1C(F)(F)F, C6H3F3OS:

14
O=Cc1cscc1C(F)(F)F
O 1.145 -2.227 -1.757
C 1.102 -1.182 -1.147
C -0.091 -0.752 -0.387
C -1.231 -1.511 -0.327
S -2.441 -0.772 0.611
C -1.453 0.578 0.952
C -0.230 0.459 0.360
C 0.839 1.492 0.489
F 0.448 2.517 1.247
F 1.193 1.987 -0.705
F 1.951 0.986 1.039
H 1.963 -0.499 -1.136
H -1.385 -2.465 -0.802
H -1.810 1.388 1.564

Vibrational wavenumbers, cm⁻¹: 44, 111, 133, 138, 215, 222, 334, 356, 373, 483, 494, 557, 586, 653, 699, 713, 775, 808, 846, 885, 906, 1010, 1037, 1172, 1177, 1184, 1217, 1300, 1415, 1467, 1496, 1582, 1746, 2994, 3256, 3262
Zero-point energy: 51.0 kcal/mol
Entropy at 298.15 K (vibrations below 60 cm^-1 counted as 60): 408.6 J/(mol K)
Rotational constants (GHz): 1.239, 0.867, 0.560

C=CC[C@H]1CC[C@@H](CN)C1, C9H17N:

27
C=CC[C@H]1CC[C@@H](CN)C1
C -2.371 3.226 -1.133
C -2.367 1.896 -1.194
C -1.904 0.994 -0.093
C -0.713 0.133 -0.500
C 0.554 0.937 -0.826
C 1.741 -0.005 -0.519
C 1.132 -1.283 0.089
C 2.007 -1.907 1.158
N 1.419 -3.153 1.649
C -0.240 -0.830 0.586
H -2.706 3.829 -1.965
H -2.039 3.746 -0.243
H -2.704 1.409 -2.104
H -1.630 1.593 0.779
H -2.726 0.338 0.210
H -0.992 -0.460 -1.378
H 0.589 1.817 -0.180
H 0.558 1.302 -1.851
H 2.419 0.460 0.199
H 2.328 -0.232 -1.407
H 0.980 -2.027 -0.697
H 2.169 -1.160 1.948
H 2.985 -2.144 0.736
H 0.547 -2.960 2.125
H 2.027 -3.586 2.331
H -0.936 -1.652 0.754
H -0.126 -0.280 1.529

Vibrational wavenumbers, cm⁻¹: 14, 62, 73, 105, 130, 186, 214, 268, 332, 388, 417, 426, 444, 534, 611, 680, 778, 846, 861, 864, 905, 920, 932, 948, 980, 992, 1017, 1021, 1046, 1071, 1077, 1108, 1123, 1161, 1190, 1219, 1230, 1255, 1265, 1279, 1302, 1308, 1315, 1326, 1339, 1350, 1363, 1390, 1395, 1435, 1458, 1485, 1490, 1494, 1512, 1519, 1660, 1694, 2957, 2993, 3008, 3015, 3034, 3038, 3048, 3061, 3064, 3084, 3088, 3109, 3135, 3144, 3233, 3503, 3588
Zero-point energy: 155.7 kcal/mol
Entropy at 298.15 K (vibrations below 60 cm^-1 counted as 60): 437.6 J/(mol K)
Rotational constants (GHz): 3.517, 0.577, 0.522

C=C[C@H](C[C@@H](C=C)[C@H]1CO1)B(O)O, C9H15BO3:

28
C=C[C@H](C[C@@H](C=C)[C@H]1CO1)B(O)O
C 0.665 1.858 2.162
C -0.235 1.019 1.645
C 0.030 -0.406 1.260
C -0.554 -0.746 -0.114
C 0.062 0.075 -1.254
C 1.528 -0.202 -1.391
C 2.487 0.712 -1.254
C -0.655 -0.242 -2.540
C -1.831 0.515 -2.961
O -0.560 0.722 -3.587
B -0.454 -1.397 2.401
O -0.487 -1.032 3.714
O -0.812 -2.668 2.071
H 0.397 2.863 2.452
H 1.698 1.559 2.288
H -1.258 1.365 1.518
H 1.119 -0.538 1.211
H -0.410 -1.811 -0.312
H -1.635 -0.579 -0.102
H -0.076 1.142 -1.053
H 1.799 -1.231 -1.614
H 3.530 0.454 -1.366
H 2.246 1.743 -1.032
H -0.565 -1.269 -2.885
H -2.579 0.050 -3.590
H -2.171 1.338 -2.344
H -0.238 -0.112 3.830
H -1.044 -3.182 2.847

Vibrational wavenumbers, cm⁻¹: 32, 47, 58, 67, 72, 89, 104, 186, 192, 244, 246, 292, 300, 385, 422, 450, 459, 487, 505, 574, 626, 652, 667, 689, 805, 858, 867, 874, 921, 933, 940, 959, 985, 1019, 1028, 1032, 1045, 1059, 1085, 1106, 1120, 1131, 1159, 1173, 1195, 1215, 1245, 1270, 1288, 1301, 1322, 1326, 1350, 1368, 1385, 1429, 1449, 1459, 1468, 1491, 1534, 1680, 1694, 2996, 3024, 3042, 3077, 3106, 3112, 3120, 3127, 3140, 3145, 3201, 3233, 3236, 3824, 3850
Zero-point energy: 146.7 kcal/mol
Entropy at 298.15 K (vibrations below 60 cm^-1 counted as 60): 511.0 J/(mol K)
Rotational constants (GHz): 1.144, 0.431, 0.383

C=C[C@@H](C[C@@H](C=C)B(O)O)[C@@H]1CO1, C9H15BO3:

28
C=C[C@@H](C[C@@H](C=C)B(O)O)[C@@H]1CO1
C -2.859 -2.372 -0.318
C -2.484 -1.108 -0.498
C -1.256 -0.493 0.106
C -0.299 -0.030 -0.999
C 1.042 0.512 -0.491
C 1.827 -0.524 0.255
C 2.536 -0.304 1.366
B 1.917 1.150 -1.655
O 1.286 1.722 -2.716
O 3.278 1.186 -1.608
C -1.646 0.663 0.992
C -0.961 0.938 2.254
O -2.254 0.328 2.238
H -2.284 -3.042 0.308
H -3.750 -2.767 -0.784
H -3.085 -0.456 -1.126
H -0.763 -1.240 0.734
H -0.789 0.735 -1.606
H -0.116 -0.875 -1.668
H 0.850 1.348 0.195
H 1.845 -1.518 -0.185
H 2.539 0.667 1.845
H 3.116 -1.089 1.830
H 1.911 2.110 -3.333
H 3.615 0.736 -0.829
H -2.125 1.496 0.484
H -0.937 1.947 2.647
H -0.153 0.284 2.560

Vibrational wavenumbers, cm⁻¹: 37, 48, 58, 71, 83, 91, 113, 176, 216, 244, 251, 277, 291, 388, 415, 446, 454, 499, 522, 569, 626, 650, 665, 695, 792, 840, 873, 894, 925, 933, 937, 956, 989, 1016, 1028, 1033, 1036, 1057, 1097, 1105, 1112, 1137, 1162, 1176, 1192, 1212, 1242, 1281, 1286, 1293, 1322, 1323, 1351, 1368, 1382, 1432, 1450, 1459, 1467, 1493, 1534, 1678, 1695, 2996, 3034, 3040, 3081, 3104, 3109, 3126, 3131, 3135, 3146, 3202, 3229, 3237, 3818, 3852
Zero-point energy: 146.8 kcal/mol
Entropy at 298.15 K (vibrations below 60 cm^-1 counted as 60): 508.2 J/(mol K)
Rotational constants (GHz): 1.082, 0.461, 0.403